# Bond lengths and angles, computed (gas phase, atoms numbered as in the SMILES, hydrogens last)

## OCc1c(C(F)(F)F)ccc2c1cnc1nnsc12

bond	length (Å)
O1-C2	1.418
C2-C3	1.513
C3:C4	1.385
C4-C5	1.507
C5-F6	1.339
C5-F7	1.333
C5-F8	1.345
C4:C9	1.409
C9:C10	1.371
C10:C11	1.407
C11:C12	1.412
C12:C13	1.440
C13:N14	1.305
N14:C15	1.355
C15:N16	1.379
N16:N17	1.267
N17:S18	1.725
S18:C19	1.696
C12:C3	1.422
C19:C15	1.390
C19:C11	1.422

angle	value (degrees)
O1-C2-C3	111.7
C2-C3-C4	122.6
C2-C3-C12	119.0
C4-C3-C12	118.3
C3-C4-C5	120.5
C3-C4-C9	121.5
C5-C4-C9	118.0
C4-C5-F6	112.4
C4-C5-F7	112.1
C4-C5-F8	111.5
F6-C5-F7	107.0
F6-C5-F8	106.9
F7-C5-F8	106.7
C4-C9-C10	120.4

## FC(F)c1cc(/N=N/Cc2nnn[nH]2)c[nH]1

bond	length (Å)
F1-C2	1.363
C2-F3	1.363
C2-C4	1.478
C4:C5	1.368
C5:C6	1.425
C6-N7	1.398
N7=N8	1.249
N8-C9	1.464
C9-C10	1.489
C10:N11	1.312
N11:N12	1.363
N12:N13	1.287
N13:N14	1.345
C6:C15	1.379
C15:N16	1.356
N16:C4	1.374
N14:C10	1.339

angle	value (degrees)
F1-C2-F3	105.8
F1-C2-C4	110.6
F3-C2-C4	110.8
C2-C4-C5	130.0
C2-C4-N16	121.3
C5-C4-N16	108.7
C4-C5-C6	106.2
C5-C6-N7	130.7
C5-C6-C15	107.9
N7-C6-C15	121.3
C6-N7-N8	114.2
N7-N8-C9	111.8
N8-C9-C10	108.9
C9-C10-N11	127.3